# Deprotonation enthalpies (computed, gas phase, 298.15 K, ±2 kJ/mol)

## CCCN=CCCN

ion formed: atom, deprotonation enthalpy (kJ/mol)
CCCN=CCC[NH-]: N, 1645.4

## CCc1ncc(S)cn1

CCc1ncc([S-])cn1: S, 1379.6

## CC(=O)CC1OCOO1

CC(=O)[CH-]C1OCOO1: C, 1479.9
[CH2-]C(=O)CC1OCOO1: C, 1508.7

## N#CCC(=C=O)C=O

N#C[CH-]C(=C=O)C=O: C, 1458.5

## OCC=CCCO

[O-]CC=CCCO: O, 1491.7
[O-]CCC=CCO: O, 1495.4

## CCC1C(=O)NC1CO

CCC1C(=O)[N-]C1CO: N, 1466.3
CCC1C(=O)NC1C[O-]: O, 1524.4
CC[C-]1C(=O)NC1CO: C, 1541.0